Isomers, computed (isolated molecules, 298.15 K)

**C14H19N3O3S3 (±0.3 kcal/mol)**

isomer: relative enthalpy (kcal/mol)
O=S(=O)(N[C@@H]1CS[C@@H]2COC[C@@H]3NCS[C@@]32C1)c1ccccn1: 0.0
O=S(=O)(N[C@@H]1CS[C@@H]2COC[C@@H]3NCS[C@]32C1)c1ccccn1: 4.9
O=S(=O)(N[C@@H]1CS[C@@H]2COC[C@H]3NCS[C@]32C1)c1ccccn1: 1.2
O=S(=O)(N[C@@H]1CS[C@H]2COC[C@@H]3NCS[C@]32C1)c1ccccn1: 20.3

**C13H12S (±0.2 kcal/mol)**

C(=C/c1cccs1)/Cc1ccccc1: 2.0
C(=C\c1cccs1)/Cc1ccccc1: 0.0

**C8H7NO (±0.5 kcal/mol)**

C#Cc1cccc(CO)n1: 41.7
CC#Cn1ccc(=O)cc1: 51.0
C#CC[C@@H](C=O)/C=C\C#N: 64.4
C=C(C)c1ccc(C#N)o1: 26.6
Oc1c[nH]c2ccccc12: 0.0
Nc1ccc(C=C=O)cc1: 13.0

**C12H23N7O3S2 (±0.3 kcal/mol)**

N#C[C@@H]1N[C@@H](NN)C[C@H](NC(=O)[C@H]2CNCCSC2)[C@H]1S(N)(=O)=O: 0.0
N#C[C@@H]1N[C@@H](NN)C[C@H](NC(=O)[C@@H]2CNCCSC2)[C@H]1S(N)(=O)=O: 1.8
N#C[C@@H]1N[C@@H](NN)C[C@@H](NC(=O)[C@H]2CNCCSC2)[C@H]1S(N)(=O)=O: 0.7
N#C[C@@H]1N[C@@H](NN)C[C@H](NC(=O)[C@@H]2CNCCSC2)[C@@H]1S(N)(=O)=O: 2.0

**C10H17NO3 (±0.6 kcal/mol)**

COC(=O)[C@@H]1CCC[C@H](NC(C)=O)C1: 4.8
CC(=O)N[C@@H]1CCC[C@H](OC(C)=O)C1: 0.0
COC(=O)[C@H]1CC[C@H](NC(C)=O)CC1: 5.0

**C5H8N6O2 (±0.2 kcal/mol)**

O/N=C/NNc1cncnc1NO: 1.3
O/N=C\NNc1cncnc1NO: 0.0